## Reaction thermochemistry, calculated (isolated molecules, 298.15 K, machine-learned potential, ±0.6 kcal/mol)

reaction,ΔH (kcal/mol)
CS(=O)C1CSCS1 + OO → CS(=O)C1CSCS1=O + O,-48.4
CS(=O)C1CSCS1 + OO → CS(=O)C1CS(=O)CS1 + O,-50.4
C[Si](C)(C)C1CSCS1 + OO → C[Si](C)(C)C1CSCS1=O + O,-53.5
C[Si](C)(C)C1CSCS1 + ClCl → C[Si](C)(C)C1SCSC1Cl + Cl,-28.4
Clc1ccc(C2CSCS2)cc1 + ClCl → Clc1ccc(C2CSCS2)cc1Cl + Cl,-27.3
Clc1ccc(C2CSCS2)cc1 + ClCl → Clc1ccc(C2CSCS2)c(Cl)c1 + Cl,-27.8